**Reaction energies, computed (gas phase, 298.15 K, ±3 kJ/mol)**

reaction,reaction enthalpy (kJ/mol),ΔG (kJ/mol)
CSc1[nH]c([N+](=O)[O-])cc1F + O → CSc1[nH]ccc1F + O[N+](=O)[O-],122.7,116.3
CS(=O)c1[nH]ccc1F + O → CSc1[nH]ccc1F + OO,208.7,201.0